# Reaction energies, calculated (gas phase, 298.15 K, machine-learned potential, ±3 kJ/mol)

| reaction | heat of reaction (kJ/mol) | Gibbs energy of reaction (kJ/mol) | log10 K |
| --- | --- | --- | --- |
| CP(C)C(O)C(=O)CO + methylamine (CN) = CN=C(CO)C(O)P(C)C + water (O) | -2 | 4 | -0.8 |
| CP(C)C(O)C(=O)CO + hydrogen ([H][H]) = CP(C)C(O)C(O)CO | -54 | -15 | 2.7 |
| CP(C)C(O)C(=O)CO + hydroxylamine (NO) = CP(C)C(O)C(CO)=NO + water (O) | -32 | -23 | 4.1 |
| CP(C)C(O)C(=O)CO + methane (C) = CC(O)P(C)C + O=CCO | 52 | 42 | -7.4 |
| CP(C)C(O)C(=O)CO + chlorine (ClCl) = CP(C)C(O)C(=O)C(O)Cl + hydrogen chloride (Cl) | -130 | -126 | 22.0 |
| CP(C)C(O)C(=O)CO + water (O) = CP(C)C(O)C(O)(O)CO | -23 | 29 | -5.1 |
| CP(C)C(O)C(=O)CO = CP(C)C(O)C(=O)C=O + hydrogen ([H][H]) | 105 | 68 | -11.9 |
| CP(C)C(O)C(=O)CO + hydrogen cyanide (C#N) = CP(C)C(O)C(O)(C#N)CO | -36 | 13 | -2.3 |
| COCNCC1CC1 + methane (C) = methylcyclopropane (CC1CC1) + CNCOC | 22 | 13 | -2.3 |
| COCNCC1CC1 + chlorine (ClCl) = COCNC(Cl)C1CC1 + hydrogen chloride (Cl) | -138 | -136 | 23.7 |
| COCNCC1CC1 + hydrogen ([H][H]) = CCCCNCOC | -148 | -117 | 20.6 |
| COCNCC1CC1 + chlorine (ClCl) = ClCOCNCC1CC1 + hydrogen chloride (Cl) | -136 | -133 | 23.3 |
| COCNCC1CC1 + hydrogen ([H][H]) = COCNCC(C)C | -156 | -124 | 21.6 |
| CCCC=CC(=O)O + hydrogen chloride (Cl) = CCCC(Cl)CC(=O)O | -57 | -11 | 1.8 |
| CCCC=CC(=O)O + water (O) = CCCCC(O)C(=O)O | -35 | 13 | -2.2 |
| CCCC=CC(=O)O + hydrogen chloride (Cl) = CCCCC(Cl)C(=O)O | -37 | 7 | -1.3 |
| CCCC=CC(=O)O + methylamine (CN) = CCCC=CC(=O)NC + water (O) | -26 | -24 | 4.1 |
| CCCC=CC(=O)O = C=CCCC + carbon dioxide (O=C=O) | -15 | -58 | 10.2 |
| CCCC=CC(=O)O + bromine (BrBr) = CCCC(Br)C(Br)C(=O)O | -98 | -48 | 8.5 |
| CCCC=CC(=O)O + chlorine (ClCl) = O=C(O)C=CCCCCl + hydrogen chloride (Cl) | -120 | -115 | 20.1 |
| CCCC=CC(=O)O + methanol (CO) = CCCC=CC(=O)OC + water (O) | -21 | -15 | 2.7 |